Computed bonds broken and formed (isolated molecules, 298.15 K, bond dissociation enthalpies in kJ/mol, machine-learned potential, ±2 kJ/mol)

COC(O)(CS)CC(=O)O + Cl → COC(O)(Cl)CS + CC(=O)O; broken C-C in COC(O)(CS)CC(=O)O 350, Cl-H in Cl 431; formed C-Cl in COC(O)(Cl)CS 351, C-H in CC(=O)O 413; ΔH 781 - 764 = 17 kJ/mol

NCCC(=O)Nc1cccc(C=O)c1 + C → CCN + CC(=O)Nc1cccc(C=O)c1; broken C-C in NCCC(=O)Nc1cccc(C=O)c1 344, C-H in C 438; formed C-C in CCN 345, C-H in CC(=O)Nc1cccc(C=O)c1 412; ΔH 782 - 757 = 25 kJ/mol

NC(O)CC(F)(F)F + ClCl → NC(O)(Cl)CC(F)(F)F + Cl; broken C-H in NC(O)CC(F)(F)F 393, Cl-Cl in ClCl 242; formed C-Cl in NC(O)(Cl)CC(F)(F)F 336, H-Cl in Cl 431; ΔH 635 - 767 = -132 kJ/mol

CC(=O)NCNCC(=O)O + CCl → CNC(C)=O + O=C(O)CNCCl; broken N-C in CC(=O)NCNCC(=O)O 387, C-Cl in CCl 350; formed N-C in CNC(C)=O 394, C-Cl in O=C(O)CNCCl 341; ΔH 737 - 735 = 2 kJ/mol

N#CCC(=O)CN + C → CC(=O)CN + CC#N; broken C-C in N#CCC(=O)CN 310, C-H in C 438; formed C-C in CC(=O)CN 352, C-H in CC#N 403; ΔH 748 - 755 = -7 kJ/mol

CCOC(=O)NCC(C)=O + N → CN + CCOC(=O)NCC=O; broken C-C in CCOC(=O)NCC(C)=O 362, N-H in N 449; formed C-N in CN 352, C-H in CCOC(=O)NCC=O 379; ΔH 811 - 731 = 80 kJ/mol